## Enthalpies of isomers (calculated, gas phase, 298.15 K, ±0.3 kcal/mol)

### C15H16N4S

{"isomer": "CN(C)Cc1nsnc1/C=C/c1c[nH]c2ccccc12", "relative_enthalpy_kcal_per_mol": 0.0}
{"isomer": "CN(C)Cc1nsnc1/C=C\\c1c[nH]c2ccccc12", "relative_enthalpy_kcal_per_mol": 3.7}

### C12H16N2O

{"isomer": "CC[C@]1(C=O)Cc2cnccc2[C@H]1NC", "relative_enthalpy_kcal_per_mol": 0.0}
{"isomer": "CC[C@]1(C=O)Cc2cnccc2[C@@H]1NC", "relative_enthalpy_kcal_per_mol": 1.0}